# Calculated reaction enthalpies from bond strengths (isolated molecules, 298.15 K, bond dissociation enthalpies in kcal/mol, ±0.5 kcal/mol)

NCCP + ClCl -> PCCl + NCCl
Broken: C-C in NCCP 78.4, Cl-Cl in ClCl 57.8
Formed: C-Cl in PCCl 78.7, C-Cl in NCCl 81.9
ΔH = 136.2 - 160.6 = -24.4 kcal/mol

C=CCCOOC + N -> C=CCCN + COO
Broken: C-O in C=CCCOOC 69.1, N-H in N 107.2
Formed: C-N in C=CCCN 86.3, O-H in COO 85.4
ΔH = 176.3 - 171.7 = 4.6 kcal/mol

C#CCC(=N)OC + ClCl -> Cl + C#CC(Cl)C(=N)OC
Broken: H-C in C#CCC(=N)OC 85.5, Cl-Cl in ClCl 57.8
Formed: H-Cl in Cl 103.0, C-Cl in C#CC(Cl)C(=N)OC 62.7
ΔH = 143.3 - 165.7 = -22.4 kcal/mol

C#Cc1ccc(C)o1 + ClCl -> CCl + C#Cc1ccc(Cl)o1
Broken: C-C in C#Cc1ccc(C)o1 113.3, Cl-Cl in ClCl 57.8
Formed: C-Cl in CCl 83.6, C-Cl in C#Cc1ccc(Cl)o1 100.9
ΔH = 171.1 - 184.5 = -13.4 kcal/mol

COCNCBr + Br -> BrCNCBr + CO
Broken: C-O in COCNCBr 82.7, Br-H in Br 87.2
Formed: C-Br in BrCNCBr 64.0, O-H in CO 104.7
ΔH = 169.9 - 168.7 = 1.2 kcal/mol

COCOC(=O)CN + CCl -> COC + NCC(=O)OCCl
Broken: O-C in COCOC(=O)CN 88.5, C-Cl in CCl 83.6
Formed: O-C in COC 83.5, C-Cl in NCC(=O)OCCl 80.8
ΔH = 172.1 - 164.3 = 7.8 kcal/mol

CC(C#N)CC=O + ClCl -> N#CC(Cl)CC=O + CCl
Broken: C-C in CC(C#N)CC=O 82.5, Cl-Cl in ClCl 57.8
Formed: C-Cl in N#CC(Cl)CC=O 70.6, C-Cl in CCl 83.6
ΔH = 140.3 - 154.2 = -13.9 kcal/mol